**Calculated geometry and vibrations of CS/C=C(\c1ccncc1)C1CC1, C11H13NS (isolated molecules, Å, at the energy minimum)**

Frequencies (harmonic, cm-1): 34, 58, 73, 96, 118, 148, 166, 210, 251, 278, 321, 356, 389, 419, 535, 561, 634, 678, 734, 740, 762, 786, 815, 843, 848, 854, 888, 903, 950, 976, 983, 995, 1004, 1010, 1045, 1054, 1086, 1094, 1115, 1137, 1142, 1204, 1214, 1243, 1248, 1257, 1337, 1356, 1361, 1420, 1441, 1471, 1478, 1491, 1514, 1531, 1588, 1638, 1643, 3049, 3140, 3141, 3146, 3152, 3155, 3168, 3171, 3173, 3203, 3214, 3230, 3245
Zero-point energy: 561 kJ/mol
Entropy at 298.15 K (vibrations below 60 cm^-1 counted as 60): 474.1 J/(mol K)
Rotational constants (GHz): 0.834, 0.566, 0.357

26
CS/C=C(\c1ccncc1)C1CC1
H -2.5480 0.1026 -0.3209
H 1.7211 -0.8488 1.2824
C 0.1981 0.8770 -2.1145
H -1.6313 -0.3373 2.1650
H 1.2645 0.7248 -2.1960
S 2.4111 1.0929 0.0616
H 3.9452 0.0846 1.6249
N -1.7813 1.8090 -3.1176
C 1.3259 -0.2015 0.5096
C -0.5322 0.3214 -1.0627
H 2.9242 1.3211 2.4088
H -3.5496 1.4258 -2.1429
C -0.4631 1.6015 -3.0988
C -0.4520 -2.1908 1.9147
C -2.4799 1.2611 -2.1189
C -0.7175 -1.5779 0.5724
H -2.6359 -1.7902 1.6999
C 3.4803 1.0611 1.5119
H -0.6004 -3.2553 2.0080
C -1.6628 -1.3228 1.7241
H -1.1004 -2.2575 -0.1792
C -1.9165 0.5169 -1.0924
H 4.2550 1.8046 1.3430
H 0.3490 -1.7933 2.5185
C 0.0994 -0.4610 0.0179
H 0.0973 2.0321 -3.9187